## Conformers, computed (gas phase, atoms numbered as in the SMILES, hydrogens last, ±0.4 kJ/mol)

### CC(=O)O[C@H](S)Cc1ccco1

{"conformer": "1", "shape": "C1-C2-O4-C5 -179°; C2-O4-C5-S6 -78°; O4-C5-S6-H17 74°; O4-C5-C7-C8 -60°; C5-C7-C8-C9 114°", "relative_energy_kj_per_mol": 0.0}
{"conformer": "2", "shape": "C1-C2-O4-C5 179°; C2-O4-C5-S6 -76°; O4-C5-S6-H17 74°; O4-C5-C7-C8 -172°; C5-C7-C8-C9 -119°", "relative_energy_kj_per_mol": 1.5}
{"conformer": "3", "shape": "C1-C2-O4-C5 177°; C2-O4-C5-S6 -76°; O4-C5-S6-H17 75°; O4-C5-C7-C8 -176°; C5-C7-C8-C9 78°", "relative_energy_kj_per_mol": 5.2}
{"conformer": "4", "shape": "C1-C2-O4-C5 177°; C2-O4-C5-S6 -75°; O4-C5-S6-H17 76°; O4-C5-C7-C8 67°; C5-C7-C8-C9 -86°", "relative_energy_kj_per_mol": 5.3}
{"conformer": "5", "shape": "C1-C2-O4-C5 -176°; C2-O4-C5-S6 -129°; O4-C5-S6-H17 -69°; O4-C5-C7-C8 -61°; C5-C7-C8-C9 101°", "relative_energy_kj_per_mol": 6.1}

### C[S@](=O)CC(=N)CC#N

{"conformer": "1", "shape": "C1-S2-C4-C5 69°; S2-C4-C5-N6 -97°; C4-C5-C7-C8 59°", "relative_energy_kj_per_mol": 0.0}
{"conformer": "2", "shape": "C1-S2-C4-C5 56°; S2-C4-C5-N6 49°; C4-C5-C7-C8 54°; hydrogen bond N6-H···O3 2.16 Å", "relative_energy_kj_per_mol": 2.3}
{"conformer": "3", "shape": "C1-S2-C4-C5 169°; S2-C4-C5-N6 95°; C4-C5-C7-C8 -61°", "relative_energy_kj_per_mol": 4.9}
{"conformer": "4", "shape": "C1-S2-C4-C5 170°; S2-C4-C5-N6 93°; C4-C5-C7-C8 -58°", "relative_energy_kj_per_mol": 6.4}
{"conformer": "5", "shape": "C1-S2-C4-C5 177°; S2-C4-C5-N6 -63°; C4-C5-C7-C8 51°", "relative_energy_kj_per_mol": 9.4}